Distorted molecules, calculated positions (bohr) and forces (hartree/bohr, ±0.00018). Atoms in the order of the SMILES, hydrogens last

# O=C(/C=C\c1ccc(Cl)cc1)OCCl

Energy above the relaxed shape: 0.0144 hartree

22
positions, forces
O 2.305 1.175 -2.852 0.0254 -0.0047 0.0331
C 3.746 0.896 -1.043 0.0020 0.0193 -0.0572
C 3.244 0.015 1.443 0.0100 -0.0153 0.0306
C 1.067 -0.801 2.493 0.0005 0.0009 0.0108
C -1.523 -0.861 1.630 -0.0381 -0.0175 0.0088
C -2.629 0.358 -0.440 0.0372 0.0137 0.0010
C -5.156 0.186 -0.974 -0.0191 -0.0099 -0.0046
C -6.681 -1.435 0.440 0.0036 0.0030 0.0148
Cl -9.876 -1.659 -0.182 0.0010 -0.0006 -0.0026
C -5.712 -2.720 2.582 -0.0107 0.0263 -0.0369
C -3.242 -2.334 3.137 0.0441 -0.0027 0.0078
O 6.361 1.431 -1.301 -0.0374 -0.0036 0.0076
C 6.985 2.434 -3.652 0.0451 -0.0256 -0.0112
Cl 6.572 5.697 -3.876 -0.0032 0.0125 0.0023
H 4.949 -0.215 2.593 -0.0076 0.0033 -0.0048
H 1.236 -1.546 4.443 0.0022 0.0049 -0.0144
H -1.362 1.521 -1.579 -0.0110 -0.0035 0.0008
H -5.936 1.252 -2.538 -0.0008 -0.0028 0.0021
H -6.936 -3.801 3.714 -0.0106 -0.0130 0.0115
H -2.439 -3.320 4.763 -0.0029 0.0040 -0.0023
H 5.894 1.569 -5.191 0.0056 0.0024 0.0078
H 9.114 2.016 -3.780 -0.0352 0.0089 -0.0049

Bond to hydrogen, length, relaxed length, force on H away from its neighbour:
C3–H15 2.069 2.041 -0.0093
C4–H16 2.094 2.051 -0.0150
C6–H17 2.063 2.033 -0.0092
C7–H18 2.047 2.039 -0.0028
C10–H19 1.987 2.040 0.0202
C11–H20 2.064 2.045 -0.0049
C13–H21 2.075 2.047 -0.0097
C13–H22 2.173 2.043 -0.0359

# FCc1ccc(CF)cc1

Energy above the relaxed shape: 0.0215 hartree

18
positions, forces
F 1.575 0.828 6.660 0.0222 -0.0044 -0.0106
C 3.047 1.358 4.462 -0.1656 0.0927 -0.0040
C 1.334 0.708 2.168 0.0261 -0.0045 0.0080
C 2.305 1.210 -0.224 -0.0018 -0.0005 -0.0008
C 0.982 0.516 -2.384 -0.0004 0.0011 -0.0010
C -1.340 -0.694 -2.170 0.0000 -0.0002 0.0000
C -2.819 -1.490 -4.457 -0.0001 0.0000 0.0003
F -1.571 -0.843 -6.659 0.0001 0.0000 -0.0003
C -2.317 -1.189 0.223 0.0004 0.0020 0.0000
C -0.993 -0.495 2.383 0.0014 0.0009 0.0036
H 4.657 0.527 4.488 0.1051 -0.0578 0.0059
H 3.128 3.511 4.492 0.0120 -0.0283 -0.0012
H 4.116 2.145 -0.412 0.0003 -0.0002 -0.0001
H 1.748 0.908 -4.233 -0.0001 0.0000 -0.0002
H -4.663 -0.571 -4.497 0.0001 0.0000 0.0000
H -3.093 -3.532 -4.477 0.0000 0.0000 0.0000
H -4.126 -2.126 0.410 -0.0001 0.0000 0.0002
H -1.758 -0.888 4.232 0.0002 -0.0006 0.0002

Bond to hydrogen, length, relaxed length, force on H away from its neighbour:
C2–H11 1.812 2.060 0.1200
C2–H12 2.155 2.060 -0.0278
C4–H13 2.047 2.047 0.0002
C5–H14 2.039 2.039 0.0001
C7–H15 2.061 2.061 -0.0001
C7–H16 2.060 2.060 0.0000
C9–H17 2.046 2.046 0.0001
C10–H18 2.039 2.039 0.0002